Proton affinities of Oc1ncc(Br)cn1, computed (gas phase, 298.15 K, machine-learned potential, ±0.5 kcal/mol)

ion formed	atom	proton affinity (kcal/mol)
Oc1ncc(Br)c[nH+]1	N	210.0
[OH2+]c1ncc(Br)cn1	O	171.7